Heats of reaction (computed, isolated molecules, 298.15 K, machine-learned potential, ±3 kJ/mol)

reaction	reaction enthalpy (kJ/mol)	Gibbs energy of reaction (kJ/mol)
c1cc2c(cn1)CCOC2 + ClCl (chlorine) = Clc1nccc2c1CCOC2 + Cl (hydrogen chloride)	-132.8	-130.4
c1cc2c(cn1)CCOC2 + O[N+](=O)[O-] (nitric acid) = O=[N+]([O-])c1nccc2c1CCOC2 + O (water)	-117.1	-111.6
c1cc2c(cn1)CCOC2 + ClCl (chlorine) = ClC1OCCc2cnccc21 + Cl (hydrogen chloride)	-138.5	-136.1
c1cc2c(cn1)CCOC2 + ClCl (chlorine) = ClC1Cc2cnccc2CO1 + Cl (hydrogen chloride)	-139.2	-136.7
CC(CC(F)(F)F)N(C)C + C (methane) = CCC(F)(F)F + CCN(C)C	6.5	-4.7
CC(CC(F)(F)F)N(C)C + C (methane) = CC (ethane) + CN(C)CCC(F)(F)F	10.9	5.1
CC(CC(F)(F)F)N(C)C + ClCl (chlorine) = CC(CC(F)(F)F)N(C)CCl + Cl (hydrogen chloride)	-145.3	-143.3
CC(CC(F)(F)F)N(C)C + ClCl (chlorine) = CN(C)C(CCl)CC(F)(F)F + Cl (hydrogen chloride)	-114.9	-113.4
CC(=O)NC1CCC(C(C)C)C1 + ClCl (chlorine) = CC(=O)NC1CCC(C(C)(C)Cl)C1 + Cl (hydrogen chloride)	-149.5	-140.3
CC(=O)NC1CCC(C(C)C)C1 + ClCl (chlorine) = CC(=O)NC1(Cl)CCC(C(C)C)C1 + Cl (hydrogen chloride)	-134.1	-128.3
CC(=O)NC1CCC(C(C)C)C1 + C (methane) = CC(=O)NC1CCC(C)C1 + CCC (propane)	18.4	9.4
CC(=O)NC1CCC(C(C)C)C1 + O (water) = CC(=O)O (acetic acid) + CC(C)C1CCC(N)C1	23.1	19.8
C#Cc1cnc(Br)cn1 + ClCl (chlorine) = C#Cc1ncc(Br)nc1Cl + Cl (hydrogen chloride)	-118.4	-116.2
C#Cc1cnc(Br)cn1 + O[N+](=O)[O-] (nitric acid) = C#Cc1ncc(Br)nc1[N+](=O)[O-] + O (water)	-88.9	-84.7
C#Cc1cnc(Br)cn1 + [H][H] (hydrogen) = C=Cc1cnc(Br)cn1	-187.4	-149.9